Deprotonation enthalpies, calculated (gas phase, 298.15 K, machine-learned potential, ±2 kJ/mol):

**C=CC1CCCC1O**

{"ion_formed": "C=CC1CCCC1[O-]", "atom": "O", "deprotonation_enthalpy_kj_per_mol": 1552}

**C=CC1CCCC1OC(C)=O**

{"ion_formed": "C=CC1CCCC1OC([CH2-])=O", "atom": "C", "deprotonation_enthalpy_kj_per_mol": 1543}

**C=CC1CCCC1S(C)(=O)=O**

{"ion_formed": "C=CC1CCCC1S([CH2-])(=O)=O", "atom": "C", "deprotonation_enthalpy_kj_per_mol": 1524}
{"ion_formed": "C=CC1CCC[C-]1S(C)(=O)=O", "atom": "C", "deprotonation_enthalpy_kj_per_mol": 1544}

**CC(=O)C1CCCC1Br**

{"ion_formed": "[CH2-]C(=O)C1CCCC1Br", "atom": "C", "deprotonation_enthalpy_kj_per_mol": 1498}

**CC(=O)C1CCCC1C(=O)OO**

{"ion_formed": "CC(=O)C1CCC[C-]1C(=O)OO", "atom": "C", "deprotonation_enthalpy_kj_per_mol": 1461}
{"ion_formed": "CC(=O)C1CCCC1C(=O)O[O-]", "atom": "O", "deprotonation_enthalpy_kj_per_mol": 1475}
{"ion_formed": "CC(=O)[C-]1CCCC1C(=O)OO", "atom": "C", "deprotonation_enthalpy_kj_per_mol": 1492}
{"ion_formed": "[CH2-]C(=O)C1CCCC1C(=O)OO", "atom": "C", "deprotonation_enthalpy_kj_per_mol": 1496}